Calculated bond dissociation enthalpies of COc1ccc(NC(Cl)C(=O)O)cc1 (isolated molecules, 298.15 K, some bonds left out, machine-learned potential, ±0.03 eV):

bond: radicals formed | bond dissociation enthalpy (eV)
- C-O: [CH3] + [O]c1ccc(NC(Cl)C(=O)O)cc1 | 2.614
- C-Cl: COc1ccc(N[CH]C(=O)O)cc1 + [Cl] | 2.727
- C-N: COc1ccc([NH])cc1 + O=C(O)[CH]Cl | 2.903
- C-H: COc1ccc(N[C](Cl)C(=O)O)cc1 + [H] | 3.668
- C-C: COc1ccc(N[CH]Cl)cc1 + O=[C]O | 3.681
- N-H: COc1ccc([N]C(Cl)C(=O)O)cc1 + [H] | 3.830
- C-H: [CH2]Oc1ccc(NC(Cl)C(=O)O)cc1 + [H] | 4.223
- C-O: C[O] + O=C(O)C(Cl)Nc1cc[c]cc1 | 4.408
- C-N: COc1cc[c]cc1 + [NH]C(Cl)C(=O)O | 4.588
- C-O: COc1ccc(NC(Cl)[C]=O)cc1 + [OH] | 4.804
- C-H: COc1[c]cc(NC(Cl)C(=O)O)cc1 + [H] | 4.890
- C-H: COc1c[c]c(NC(Cl)C(=O)O)cc1 + [H] | 4.897